**Bond lengths and angles (computed, isolated molecules, atoms numbered as in the SMILES, hydrogens last)**

C=C[C@H](COC)S/C=C\C(=O)O

bond: length (Å)
- C1=C2: 1.333
- C2-C3: 1.498
- C3-C4: 1.518
- C4-O5: 1.408
- O5-C6: 1.410
- C3-S7: 1.831
- S7-C8: 1.730
- C8=C9: 1.345
- C9-C10: 1.457
- C10=O11: 1.211
- C10-O12: 1.353
- C1-H13: 1.080
- C1-H14: 1.080
- C2-H15: 1.084
- C3-H16: 1.094
- C4-H17: 1.096
- C4-H18: 1.098
- C6-H19: 1.094
- C6-H20: 1.094
- C6-H21: 1.086
- C8-H22: 1.081
- C9-H23: 1.079
- O12-H24: 0.965

angle: value (degrees)
- C1-C2-C3: 125.9
- C2-C3-C4: 116.3
- C2-C3-S7: 111.8
- C4-C3-S7: 112.6
- C3-C4-O5: 110.7
- C4-O5-C6: 111.3
- C3-S7-C8: 100.4
- S7-C8-C9: 125.6
- C8-C9-C10: 121.8
- C9-C10-O11: 125.2
- C9-C10-O12: 112.6
- O11-C10-O12: 122.2

CC(=O)CC(=O)C[C@H](O)C=O

bond: length (Å)
- C1-C2: 1.504
- C2=O3: 1.211
- C2-C4: 1.518
- C4-C5: 1.507
- C5=O6: 1.217
- C5-C7: 1.511
- C7-C8: 1.523
- C8-O9: 1.411
- C8-C10: 1.519
- C10=O11: 1.209
- C1-H12: 1.090
- C1-H13: 1.085
- C1-H14: 1.090
- C4-H15: 1.094
- C4-H16: 1.090
- C7-H17: 1.088
- C7-H18: 1.090
- C8-H19: 1.093
- O9-H20: 0.967
- C10-H21: 1.102

angle: value (degrees)
- C1-C2-O3: 122.5
- C1-C2-C4: 115.7
- O3-C2-C4: 121.8
- C2-C4-C5: 113.5
- C4-C5-O6: 120.6
- C4-C5-C7: 118.6
- O6-C5-C7: 120.8
- C5-C7-C8: 111.0
- C7-C8-O9: 113.7
- C7-C8-C10: 110.9
- O9-C8-C10: 109.2
- C8-C10-O11: 123.7

C=CC[C@H]1C[C@@H]1/C=C/F

bond: length (Å)
- C1=C2: 1.332
- C2-C3: 1.498
- C3-C4: 1.509
- C4-C5: 1.502
- C5-C6: 1.511
- C6-C7: 1.480
- C7=C8: 1.325
- C8-F9: 1.344
- C6-C4: 1.502
- C1-H10: 1.082
- C1-H11: 1.080
- C2-H12: 1.085
- C3-H13: 1.092
- C3-H14: 1.094
- C4-H15: 1.082
- C5-H16: 1.080
- C5-H17: 1.080
- C6-H18: 1.084
- C7-H19: 1.083
- C8-H20: 1.080

angle: value (degrees)
- C1-C2-C3: 124.5
- C2-C3-C4: 111.5
- C3-C4-C5: 120.3
- C3-C4-C6: 119.1
- C5-C4-C6: 60.4
- C4-C5-C6: 59.8
- C5-C6-C7: 120.1
- C5-C6-C4: 59.8
- C7-C6-C4: 121.9
- C6-C7-C8: 122.8
- C7-C8-F9: 121.5

C=CC[C@H]1C[C@@H]1/C=C\F

bond: length (Å)
- C1=C2: 1.332
- C2-C3: 1.498
- C3-C4: 1.509
- C4-C5: 1.497
- C5-C6: 1.513
- C6-C7: 1.469
- C7=C8: 1.326
- C8-F9: 1.347
- C6-C4: 1.508
- C1-H10: 1.082
- C1-H11: 1.080
- C2-H12: 1.085
- C3-H13: 1.094
- C3-H14: 1.092
- C4-H15: 1.083
- C5-H16: 1.081
- C5-H17: 1.080
- C6-H18: 1.080
- C7-H19: 1.082
- C8-H20: 1.078

angle: value (degrees)
- C1-C2-C3: 124.4
- C2-C3-C4: 111.7
- C3-C4-C5: 119.5
- C3-C4-C6: 119.5
- C5-C4-C6: 60.4
- C4-C5-C6: 60.1
- C5-C6-C7: 118.9
- C5-C6-C4: 59.4
- C7-C6-C4: 119.2
- C6-C7-C8: 125.3
- C7-C8-F9: 121.6